## Effects of one substituent (computed, gas phase, 298.15 K, ±0.7 kcal/mol)

### Bond dissociation enthalpy

substituent,molecule,product,bond dissociation enthalpy (kcal/mol)
acetoxy,CC(=O)OC[SiH2]C(C)=O,CC(=O)OC[SiH]C(C)=O + [H],90.5
H,C[SiH2]C(C)=O,C[SiH]C(C)=O + [H],90.1
dihydroxyboryl,CC(=O)[SiH2]CB(O)O,CC(=O)[SiH]CB(O)O + [H],89.8
methylsulfonyl,CC(=O)[SiH2]CS(C)(=O)=O,CC(=O)[SiH]CS(C)(=O)=O + [H],90.6
mercapto,CC(=O)[SiH2]CS,CC(=O)[SiH]CS + [H],89.1
methoxy,COC[SiH2]C(C)=O,COC[SiH]C(C)=O + [H],90.5
trifluoromethoxy,CC(=O)[SiH2]COC(F)(F)F,CC(=O)[SiH]COC(F)(F)F + [H],90.5

### Deprotonation enthalpy

substituent,molecule,product,deprotonation enthalpy (kcal/mol)
acetyl,CC(=O)CNS(=O)(=O)c1cccc(S(C)(=O)=O)c1,CC(=O)[CH-]NS(=O)(=O)c1cccc(S(C)(=O)=O)c1,334.3
carbamoyl,CS(=O)(=O)c1cccc(S(=O)(=O)NCC(N)=O)c1,CS(=O)(=O)c1cccc(S(=O)(=O)N[CH-]C(N)=O)c1,344.7
carboxy,CS(=O)(=O)c1cccc(S(=O)(=O)NCC(=O)O)c1,CS(=O)(=O)c1cccc(S(=O)(=O)N[CH-]C(=O)O)c1,337.9
formyl,CS(=O)(=O)c1cccc(S(=O)(=O)NCC=O)c1,CS(=O)(=O)c1cccc(S(=O)(=O)N[CH-]C=O)c1,334.6
cyano,CS(=O)(=O)c1cccc(S(=O)(=O)NCC#N)c1,CS(=O)(=O)c1cccc(S(=O)(=O)N[CH-]C#N)c1,342.4
nitro,CS(=O)(=O)c1cccc(S(=O)(=O)NC[N+](=O)[O-])c1,CS(=O)(=O)c1cccc(S(=O)(=O)N[CH-][N+](=O)[O-])c1,326.1

### Hydrolysis of the C(=O)-N bond with O

substituent,molecule,product,reaction enthalpy (kcal/mol)
carboxy,COC(=O)CNC(=O)C(N)C(=O)O,COC(=O)CN + NC(C(=O)O)C(=O)O,9.2
hydroxymethyl,COC(=O)CNC(=O)C(N)CO,COC(=O)CN + NC(CO)C(=O)O,7.9
trifluoromethyl,COC(=O)CNC(=O)C(N)C(F)(F)F,COC(=O)CN + NC(C(=O)O)C(F)(F)F,8.2
acetoxy,COC(=O)CNC(=O)C(N)OC(C)=O,CC(=O)OC(N)C(=O)O + COC(=O)CN,9.4
mercapto,COC(=O)CNC(=O)C(N)S,COC(=O)CN + NC(S)C(=O)O,7.9
isopropyl,COC(=O)CNC(=O)C(N)C(C)C,CC(C)C(N)C(=O)O + COC(=O)CN,7.5
methylthio,COC(=O)CNC(=O)C(N)SC,COC(=O)CN + CSC(N)C(=O)O,7.8
acetyl,COC(=O)CNC(=O)C(N)C(C)=O,CC(=O)C(N)C(=O)O + COC(=O)CN,7.9